**Calculated conformers (isolated molecules, atoms numbered as in the SMILES, hydrogens last, machine-learned potential, ±0.4 kJ/mol)**

C[C@H](C(N)=O)n1nnc(O)n1

conformer	shape	relative energy (kJ/mol)
1	C1-C2-C3-N4 -99°; C2-C3-N4-H16 174°; C1-C2-N6-N7 -119°; N8-C9-O10-H18 0°; hydrogen bond N4-H···N11 2.14 Å	0.0
2	C1-C2-C3-N4 -162°; C2-C3-N4-H16 -6°; C1-C2-N6-N7 -143°; N8-C9-O10-H18 0°	4.2
3	C1-C2-C3-N4 -101°; C2-C3-N4-H16 8°; C1-C2-N6-N7 57°; N8-C9-O10-H18 0°; hydrogen bond N4-H···N7 2.18 Å	4.5
4	C1-C2-C3-N4 -164°; C2-C3-N4-H16 -4°; C1-C2-N6-N7 -143°; N8-C9-O10-H18 -180°	6.9

C[C@H]1CCCC[C@@H](OCOC[C@H]2CS[C@H]3C[C@@]3(CO)C2)C1

conformer	shape	relative energy (kJ/mol)
1	C6-C7-O8-C9 -80°; C7-O8-C9-O10 -71°; O8-C9-O10-C11 -71°; C9-O10-C11-C12 94°; O10-C11-C12-C13 58°	0.0
2	C6-C7-O8-C9 -88°; C7-O8-C9-O10 77°; O8-C9-O10-C11 63°; C9-O10-C11-C12 162°; O10-C11-C12-C13 58°	2.0
3	C6-C7-O8-C9 -82°; C7-O8-C9-O10 -180°; O8-C9-O10-C11 70°; C9-O10-C11-C12 -168°; O10-C11-C12-C13 67°	13.6
4	C6-C7-O8-C9 -167°; C7-O8-C9-O10 63°; O8-C9-O10-C11 65°; C9-O10-C11-C12 80°; O10-C11-C12-C13 60°	13.8

C[C@H]1CCCC[C@@H](OCOC[C@H]2CS[C@@H]3C[C@]3(CO)C2)C1

conformer	shape	relative energy (kJ/mol)
1	C6-C7-O8-C9 -81°; C7-O8-C9-O10 -72°; O8-C9-O10-C11 -71°; C9-O10-C11-C12 90°; O10-C11-C12-C13 58°	0.0
2	C6-C7-O8-C9 -89°; C7-O8-C9-O10 -70°; O8-C9-O10-C11 -64°; C9-O10-C11-C12 -178°; O10-C11-C12-C13 64°	1.9
3	C6-C7-O8-C9 -162°; C7-O8-C9-O10 -88°; O8-C9-O10-C11 -72°; C9-O10-C11-C12 94°; O10-C11-C12-C13 62°	4.1
4	C6-C7-O8-C9 -84°; C7-O8-C9-O10 78°; O8-C9-O10-C11 72°; C9-O10-C11-C12 87°; O10-C11-C12-C13 61°	12.4
5	C6-C7-O8-C9 -148°; C7-O8-C9-O10 -173°; O8-C9-O10-C11 69°; C9-O10-C11-C12 -179°; O10-C11-C12-C13 -58°	16.8

C(#Cc1ccncc1)C[C@H]1CO1

conformer	shape	relative energy (kJ/mol)
1	C1-C9-C10-C11 94°	0.0
2	C1-C9-C10-C11 94°	0.1
3	C1-C9-C10-C11 94°	0.1
4	C1-C9-C10-C11 -23°	0.5
5	C1-C9-C10-C11 -149°	1.9

CC[C@H](C)CCc1ccccc1

conformer	shape	relative energy (kJ/mol)
1	C1-C2-C3-C4 -59°; C2-C3-C5-C6 -63°; C3-C5-C6-C7 -59°; C5-C6-C7-C8 -71°	0.0
2	C1-C2-C3-C4 -174°; C2-C3-C5-C6 -178°; C3-C5-C6-C7 174°; C5-C6-C7-C8 -92°	1.2
3	C1-C2-C3-C4 68°; C2-C3-C5-C6 -58°; C3-C5-C6-C7 -62°; C5-C6-C7-C8 -68°	1.4
4	C1-C2-C3-C4 -59°; C2-C3-C5-C6 -62°; C3-C5-C6-C7 -174°; C5-C6-C7-C8 -87°	1.5
5	C1-C2-C3-C4 -178°; C2-C3-C5-C6 58°; C3-C5-C6-C7 179°; C5-C6-C7-C8 -88°	1.7

CSCC(=O)/N=C\CN

conformer	shape	relative energy (kJ/mol)
1	C1-S2-C3-C4 70°; S2-C3-C4-O5 -98°; C3-C4-N6-C7 -109°; N6-C7-C8-N9 115°; C7-C8-N9-H18 -59°	0.0
2	C1-S2-C3-C4 70°; S2-C3-C4-O5 -93°; C3-C4-N6-C7 -117°; N6-C7-C8-N9 -89°; C7-C8-N9-H18 -62°	1.2
3	C1-S2-C3-C4 71°; S2-C3-C4-O5 -93°; C3-C4-N6-C7 -118°; N6-C7-C8-N9 -99°; C7-C8-N9-H18 -169°	1.7
4	C1-S2-C3-C4 -92°; S2-C3-C4-O5 -128°; C3-C4-N6-C7 -107°; N6-C7-C8-N9 123°; C7-C8-N9-H18 -78°	4.5
5	C1-S2-C3-C4 90°; S2-C3-C4-O5 131°; C3-C4-N6-C7 110°; N6-C7-C8-N9 -116°; C7-C8-N9-H18 -59°	7.2